**Geometry and vibrations (computed, gas phase, Å, at the energy minimum)**

C#C[C@H](/C=C\COC)OC=C, C9H12O2:

23
C#C[C@H](/C=C\COC)OC=C
C 0.0845 1.5713 -0.0485
C -1.0870 -2.0647 0.3948
C -0.5244 2.5688 -0.3417
H 1.6989 0.8569 -2.0498
H 0.4781 0.2509 2.5032
H -0.9794 -1.6409 2.5691
C -0.6188 -1.2980 1.6072
O 2.1609 0.6390 0.6786
C 2.9940 0.9095 -0.3599
O -1.4336 -1.2498 -0.7063
H -1.0499 3.4523 -0.6071
H -2.8242 0.0487 -1.3780
C 2.6952 0.9804 -1.6565
H -1.9375 -2.6969 0.6713
C 0.8046 0.3514 0.3451
H 3.9973 1.0682 0.0076
C -2.6312 -0.5333 -0.4822
C 0.2008 -0.2477 1.5834
H -3.4643 -1.2211 -0.3078
H -2.5382 0.1438 0.3698
H -0.2928 -2.7219 0.0378
H 0.7735 -0.3600 -0.4810
H 3.4936 1.1927 -2.3490

Frequencies (harmonic, cm-1): 44, 59, 77, 121, 122, 146, 162, 189, 233, 257, 304, 359, 417, 453, 516, 546, 634, 643, 670, 709, 713, 740, 840, 907, 947, 957, 976, 988, 992, 1027, 1051, 1128, 1156, 1187, 1222, 1232, 1253, 1321, 1326, 1342, 1358, 1401, 1428, 1450, 1478, 1496, 1502, 1514, 1680, 1712, 2171, 3002, 3007, 3069, 3074, 3076, 3147, 3162, 3178, 3187, 3210, 3273, 3462
Zero-point energy: 496.5 kJ/mol
Entropy at 298.15 K (vibrations below 60 cm^-1 counted as 60): 461.4 J/(mol K)
Rotational constants (GHz): 1.631, 0.730, 0.651

C#C[C@H](/C=C\P(C)C)OC=C, C9H13OP:

24
C#C[C@H](/C=C\P(C)C)OC=C
C 1.4315 0.0529 -0.3599
C -0.2886 -3.5513 0.2203
C 0.1133 2.7054 1.4725
O 0.8867 1.8179 -1.7986
H -1.7479 2.4662 -1.2148
H -1.1772 -4.0858 0.5541
H -1.4180 -2.1007 2.6655
C 0.4112 1.1145 -0.6573
H 2.4597 0.3628 -0.5045
H 0.3582 -2.1490 2.6760
H -0.0034 3.3337 2.3204
H -0.5502 0.6457 -0.8868
C 1.1336 -1.1713 0.0837
H 0.4499 3.0601 -3.3065
H 1.9552 -1.8528 0.2897
C -1.2721 2.8693 -2.0943
C -0.0082 2.6202 -2.4331
H -0.4956 -0.5964 2.5562
C 0.2417 2.0062 0.4992
H 0.5709 -3.9008 0.7943
H -0.1319 -3.7808 -0.8325
C -0.5149 -1.6443 2.2606
H -1.8463 3.5255 -2.7283
P -0.5575 -1.7474 0.4243

Frequencies (harmonic, cm-1): 17, 31, 66, 111, 116, 146, 188, 196, 214, 216, 241, 259, 282, 323, 434, 508, 527, 571, 637, 643, 674, 687, 709, 726, 729, 745, 832, 840, 892, 921, 958, 967, 971, 987, 994, 1037, 1096, 1219, 1235, 1312, 1315, 1330, 1351, 1359, 1383, 1449, 1467, 1468, 1477, 1482, 1662, 1682, 2168, 3026, 3028, 3035, 3115, 3115, 3117, 3129, 3131, 3170, 3179, 3212, 3274, 3460
Zero-point energy: 507.5 kJ/mol
Entropy at 298.15 K (vibrations below 60 cm^-1 counted as 60): 486.0 J/(mol K)
Rotational constants (GHz): 1.596, 0.506, 0.460

C#C[C@H](/C=C/[N+](=O)[O-])OC=C, C7H7NO3:

18
C#C[C@H](/C=C/[N+](=O)[O-])OC=C
H -1.1200 -0.7907 -0.6385
O -1.7623 2.1656 2.9118
H 0.3211 2.2627 -3.1771
C -0.3320 -0.0861 -0.3470
H 2.0535 -2.3360 -0.3410
C 1.2151 -1.8171 -0.7799
C -0.0654 0.8164 -1.4762
H 1.1310 -3.0023 -2.4726
O 0.8140 -0.8109 0.0481
C 0.1340 1.5877 -2.3788
H 0.6543 0.1369 2.2819
O -0.1308 1.4440 4.1505
C -0.2228 0.6944 2.0075
H -1.6952 1.3259 0.6753
C -0.8194 0.7103 0.8253
N -0.7549 1.4999 3.0987
C 0.6967 -2.1621 -1.9559
H -0.1167 -1.6386 -2.4322

Frequencies (harmonic, cm-1): 41, 66, 98, 111, 147, 150, 226, 243, 256, 281, 428, 498, 548, 601, 656, 661, 690, 708, 712, 777, 850, 858, 920, 968, 985, 987, 999, 1042, 1121, 1231, 1253, 1296, 1333, 1353, 1367, 1393, 1449, 1593, 1683, 1721, 2178, 3005, 3182, 3211, 3220, 3276, 3280, 3460
Zero-point energy: 341.6 kJ/mol
Entropy at 298.15 K (vibrations below 60 cm^-1 counted as 60): 439.7 J/(mol K)
Rotational constants (GHz): 2.201, 0.547, 0.465

C#C/C=C/[C@H](C)OC=C, C8H10O:

19
C#C/C=C/[C@H](C)OC=C
H -1.6135 2.9786 1.1636
C -0.9662 -1.6088 -1.5252
C 2.5306 -0.5038 1.3755
H -2.0136 -1.6765 -1.8116
H -1.3729 -0.5849 0.3246
H -0.6634 -2.5398 -1.0501
C 0.6788 -0.3019 -0.1928
C -1.4689 1.8281 -0.5512
O -1.2184 0.7096 -1.2759
H -0.3680 -1.4621 -2.4231
H 1.3531 0.0087 -0.9826
H 4.7154 -0.3904 1.9764
H -0.9764 1.2658 1.4440
H -1.8189 2.6159 -1.2028
H 0.4667 -0.8806 1.8132
C -1.3450 2.0143 0.7634
C -0.7625 -0.4464 -0.5731
C 1.1510 -0.5795 1.0276
C 3.6922 -0.4463 1.7001

Frequencies (harmonic, cm-1): 65, 80, 118, 136, 188, 218, 239, 302, 341, 363, 463, 500, 564, 620, 626, 657, 709, 832, 846, 868, 937, 982, 992, 998, 1017, 1091, 1151, 1180, 1236, 1269, 1319, 1349, 1368, 1382, 1413, 1448, 1493, 1504, 1679, 1687, 2161, 3030, 3050, 3135, 3140, 3150, 3170, 3185, 3206, 3281, 3463
Zero-point energy: 407.9 kJ/mol
Entropy at 298.15 K (vibrations below 60 cm^-1 counted as 60): 413.1 J/(mol K)
Rotational constants (GHz): 2.499, 0.932, 0.729

C#C/C=C/[C@H](OC=C)[C@H]1CO1, C9H10O2:

21
C#C/C=C/[C@H](OC=C)[C@H]1CO1
H 1.7301 0.9734 -1.5173
O 0.4022 -1.1916 -0.7653
O 0.0596 2.2178 -1.9360
C 1.0169 1.1590 4.1138
H 0.7514 1.4512 -3.7958
C -1.5794 -2.1272 0.2606
H 0.0440 -3.1576 -0.6197
H -2.0965 -3.0435 0.4944
H -0.3446 1.7052 0.8578
H 1.1523 1.5870 5.0755
C -0.4046 -2.2095 -0.3614
H -2.0305 -1.1953 0.5617
C -0.1051 0.1266 -0.6470
H -1.1628 0.1439 -0.9308
C 0.0574 0.7084 0.7254
H -0.8722 0.8019 -3.2243
C 0.6544 0.9554 -1.6523
C 0.6881 0.0919 1.7302
C 0.0917 1.2239 -2.9698
C 0.8596 0.6822 3.0157
H 1.0883 -0.9030 1.5845

Frequencies (harmonic, cm-1): 60, 70, 84, 117, 124, 158, 197, 234, 267, 332, 370, 432, 476, 510, 603, 625, 654, 690, 712, 827, 842, 862, 889, 913, 958, 985, 987, 1006, 1050, 1087, 1118, 1155, 1169, 1194, 1237, 1279, 1284, 1301, 1320, 1358, 1366, 1444, 1460, 1535, 1679, 1690, 2162, 3023, 3118, 3148, 3178, 3180, 3184, 3209, 3217, 3274, 3464
Zero-point energy: 435.8 kJ/mol
Entropy at 298.15 K (vibrations below 60 cm^-1 counted as 60): 446.2 J/(mol K)
Rotational constants (GHz): 1.369, 0.743, 0.523

C#C/C=C/[C@H](OC=C)[C@@H]1CO1, C9H10O2:

21
C#C/C=C/[C@H](OC=C)[C@@H]1CO1
H -1.4534 1.3575 -0.3654
C -2.1081 -1.1559 1.0159
C -0.8041 -1.2300 0.3619
H -2.9230 -1.7674 0.6524
O -1.0285 -1.8739 1.6162
H 0.1537 0.3893 1.3517
C -0.8720 3.2552 -3.3087
H 1.1705 1.1176 -1.9150
H 1.0362 -1.3464 2.4572
C 2.2646 -0.9356 0.7696
C 0.1768 1.4722 -1.6803
C 2.0132 -1.3685 2.0028
H 3.2450 -1.0098 0.3220
O 1.4076 -0.3502 -0.1122
C -0.4043 2.4382 -2.5524
H 2.8324 -1.7933 2.5603
H -1.2908 3.9725 -3.9697
H -2.3896 -0.2469 1.5342
C 0.1064 -0.0226 0.3361
C -0.4575 1.0039 -0.6003
H -0.6750 -1.9057 -0.4765

Frequencies (harmonic, cm-1): 51, 75, 94, 116, 136, 159, 217, 239, 257, 335, 368, 445, 463, 501, 594, 628, 654, 697, 714, 813, 862, 867, 876, 947, 965, 988, 991, 999, 1049, 1084, 1118, 1151, 1161, 1181, 1239, 1278, 1284, 1298, 1326, 1355, 1370, 1439, 1451, 1534, 1680, 1693, 2161, 3006, 3110, 3147, 3180, 3181, 3199, 3207, 3210, 3280, 3462
Zero-point energy: 435.9 kJ/mol
Entropy at 298.15 K (vibrations below 60 cm^-1 counted as 60): 443.3 J/(mol K)
Rotational constants (GHz): 1.816, 0.629, 0.484